# Conformers (calculated, isolated molecules, atoms numbered as in the SMILES, hydrogens last, machine-learned potential, ±0.1 kcal/mol)

## O/N=C/[C@H]1NCC[C@@H]2CCCCS[C@@H]21

conformer	shape	energy above the lowest (kcal/mol)
1	H15-O1-N2-C3 -180°; N2-C3-C4-N5 -140°; C3 on C4 axial; C9 on C8 equatorial; S13 on C14 axial	0.00
2	H15-O1-N2-C3 179°; N2-C3-C4-N5 14°; C3 on C4 axial; C9 on C8 equatorial; S13 on C14 axial	0.20
3	H15-O1-N2-C3 180°; N2-C3-C4-N5 -141°; C3 on C4 axial; C9 on C8 equatorial; S13 on C14 axial	0.40
4	H15-O1-N2-C3 180°; N2-C3-C4-N5 119°; C3 on C4 axial; C9 on C8 equatorial; S13 on C14 axial	0.44

## O/N=C/[C@H]1O[C@H]2CC[C@@H]2S[C@@H]2CCCC[C@H]12

conformer	shape	energy above the lowest (kcal/mol)
1	H17-O1-N2-C3 178°; N2-C3-C4-O5 125°; S10 on C11 equatorial; C4 on C16 axial	0.00
2	H17-O1-N2-C3 178°; N2-C3-C4-O5 130°; S10 on C11 axial; C4 on C16 equatorial	0.07
3	H17-O1-N2-C3 -180°; N2-C3-C4-O5 5°; S10 on C11 axial; C4 on C16 equatorial	3.32
4	H17-O1-N2-C3 -178°; N2-C3-C4-O5 -17°; S10 on C11 equatorial; C4 on C16 axial	3.94

## O/N=C/[C@H]1O[C@@H]2CC[C@H]2S[C@@H]2CCCC[C@H]12

conformer	shape	energy above the lowest (kcal/mol)
1	H17-O1-N2-C3 178°; N2-C3-C4-O5 118°; S10 on C11 equatorial; C4 on C16 axial	0.00
2	H17-O1-N2-C3 180°; N2-C3-C4-O5 -127°; S10 on C11 equatorial; C4 on C16 axial	0.69
3	H17-O1-N2-C3 179°; N2-C3-C4-O5 122°; S10 on C11 equatorial; C4 on C16 axial	0.72
4	H17-O1-N2-C3 179°; N2-C3-C4-O5 120°	3.42

## O/N=C/[C@H]1O[C@@H]2CC[C@@H]2S[C@H]2CCCC[C@H]12

conformer	shape	energy above the lowest (kcal/mol)
1	H17-O1-N2-C3 179°; N2-C3-C4-O5 -115°; S10 on C11 equatorial; C4 on C16 equatorial	0.00
2	H17-O1-N2-C3 -180°; N2-C3-C4-O5 110°; S10 on C11 equatorial; C4 on C16 equatorial	0.46
3	H17-O1-N2-C3 179°; N2-C3-C4-O5 121°; S10 on C11 equatorial; C4 on C16 equatorial	2.18

## O/N=C/[C@H]1OC[C@@H](CN2CC[C@H]3CS[C@H]3C2)[C@@H](C(F)(F)F)S1

conformer	shape	energy above the lowest (kcal/mol)
1	H23-O1-N2-C3 180°; N2-C3-C4-O5 126°; C6-C7-C8-N9 -67°; C7-C8-N9-C10 155°; C7-C17-C18-F19 -162°; C3 on C4 equatorial; C8 on C7 axial; C18 on C17 equatorial; C8 on N9 equatorial; C13 on C12 axial; S14 on C15 equatorial	0.00
2	H23-O1-N2-C3 -180°; N2-C3-C4-O5 -6°; C6-C7-C8-N9 -68°; C7-C8-N9-C10 154°; C7-C17-C18-F19 78°; C3 on C4 equatorial; C8 on C7 axial; C18 on C17 equatorial; C8 on N9 equatorial; C13 on C12 axial; S14 on C15 axial	2.28
3	H23-O1-N2-C3 -180°; N2-C3-C4-O5 -6°; C6-C7-C8-N9 -62°; C7-C8-N9-C10 156°; C7-C17-C18-F19 -162°	2.32
4	H23-O1-N2-C3 -180°; N2-C3-C4-O5 130°; C6-C7-C8-N9 -137°; C7-C8-N9-C10 -155°; C7-C17-C18-F19 68°	2.76
5	H23-O1-N2-C3 -180°; N2-C3-C4-O5 130°; C6-C7-C8-N9 -102°; C7-C8-N9-C10 -66°; C7-C17-C18-F19 -169°; C3 on C4 equatorial; C8 on C7 axial; C18 on C17 equatorial; C8 on N9 equatorial; C13 on C12 axial; S14 on C15 axial	2.93

## O/N=C/[C@H]1OC[C@@H](CN2CC[C@@H]3CS[C@H]3C2)[C@@H](C(F)(F)F)S1

conformer	shape	energy above the lowest (kcal/mol)
1	H23-O1-N2-C3 -179°; N2-C3-C4-O5 -134°; C6-C7-C8-N9 -49°; C7-C8-N9-C10 162°; C7-C17-C18-F19 74°	0.00
2	H23-O1-N2-C3 -180°; N2-C3-C4-O5 7°; C6-C7-C8-N9 -177°; C7-C8-N9-C10 -150°; C7-C17-C18-F19 -179°; C3 on C4 axial; C8 on C7 equatorial; C18 on C17 axial; C8 on N9 axial; C13 on C12 equatorial; S14 on C15 equatorial	1.28
3	H23-O1-N2-C3 -180°; N2-C3-C4-O5 127°; C6-C7-C8-N9 -52°; C7-C8-N9-C10 -83°; C7-C17-C18-F19 -164°	1.36
4	H23-O1-N2-C3 180°; N2-C3-C4-O5 134°; C6-C7-C8-N9 -60°; C7-C8-N9-C10 -80°; C7-C17-C18-F19 -65°	1.94